# Isomers (computed, gas phase, 298.15 K, ±1.4 kJ/mol)

## C6H12OS

| isomer | enthalpy above the lowest of these (kJ/mol) |
| --- | --- |
| CCCSCC(C)=O | 0.0 |
| CCCSC[C@H]1CO1 | 123.0 |
| C=CCSCCOC | 124.9 |

## C14H30N6O3S

| isomer | enthalpy above the lowest of these (kJ/mol) |
| --- | --- |
| CN[C@]1(/N=C/N2CCCO[C@H]2C(C)(C)C)CN(CN)[C@@H]1S(N)(=O)=O | 0.0 |
| CN[C@]1(/N=C/N2CCCO[C@@H]2C(C)(C)C)CN(CN)[C@H]1S(N)(=O)=O | 1.0 |
| CN[C@]1(/N=C\N2CCCO[C@H]2C(C)(C)C)CN(CN)[C@H]1S(N)(=O)=O | 36.1 |

## C15H23N5OS

| isomer | enthalpy above the lowest of these (kJ/mol) |
| --- | --- |
| CO[C@H]1CC[C@H]2[C@@H](S)[C@H](N[C@H]3Cc4cncnc4CN3)[C@H]2N1 | 0.0 |
| CO[C@H]1CC[C@H]2[C@@H](S)[C@@H](N[C@H]3Cc4cncnc4CN3)[C@@H]2N1 | 23.1 |
| CO[C@H]1CC[C@H]2[C@H](S)[C@H](N[C@H]3Cc4cncnc4CN3)[C@@H]2N1 | 32.7 |
| CO[C@H]1CC[C@H]2[C@@H](S)[C@H](N[C@H]3Cc4cncnc4CN3)[C@@H]2N1 | 32.8 |